## Conformers of CC(=O)[C@@H](O)CC(=O)COc1ccccc1 (calculated, isolated molecules, atoms numbered as in the SMILES, hydrogens last, ±0.004 eV)

| conformer | shape | relative energy (eV) |
| --- | --- | --- |
| 1 | C1-C2-C4-O5 38°; C2-C4-O5-H21 74°; C2-C4-C6-C7 -59°; C4-C6-C7-O8 -34°; C6-C7-C9-O10 174°; hydrogen bond O5-H···O8 2.01 Å | 0.000 |
| 2 | C1-C2-C4-O5 -173°; C2-C4-O5-H21 -9°; C2-C4-C6-C7 -57°; C4-C6-C7-O8 30°; C6-C7-C9-O10 11°; hydrogen bond O5-H···O3 1.97 Å | 0.018 |
| 3 | C1-C2-C4-O5 35°; C2-C4-O5-H21 71°; C2-C4-C6-C7 -59°; C4-C6-C7-O8 -25°; C6-C7-C9-O10 27°; hydrogen bond O5-H···O8 2.05 Å | 0.022 |
| 4 | C1-C2-C4-O5 176°; C2-C4-O5-H21 -8°; C2-C4-C6-C7 -83°; C4-C6-C7-O8 -122°; C6-C7-C9-O10 34°; hydrogen bond O5-H···O3 1.98 Å | 0.034 |
| 5 | C1-C2-C4-O5 -178°; C2-C4-O5-H21 -4°; C2-C4-C6-C7 87°; C4-C6-C7-O8 3°; C6-C7-C9-O10 8°; hydrogen bond O5-H···O3 1.96 Å | 0.065 |